Conformers, calculated (gas phase, atoms numbered as in the SMILES, hydrogens last, machine-learned potential, ±0.1 kcal/mol):

C/N=C(\[SiH3])Cc1ccco1:

conformer	shape	relative energy (kcal/mol)
1	N2-C3-C5-C6 115°; C3-C5-C6-C7 -32°	0.00
2	N2-C3-C5-C6 -120°; C3-C5-C6-C7 -115°	0.38
3	N2-C3-C5-C6 -106°; C3-C5-C6-C7 100°	0.76

C/N=C(\[SiH3])Cc1ccncc1:

conformer	shape	relative energy (kcal/mol)
1	N2-C3-C5-C6 -110°; C3-C5-C6-C7 -116°	0.00
2	N2-C3-C5-C6 -107°; C3-C5-C6-C7 -118°	0.82

C/N=C/CC(=O)OC:

conformer	shape	relative energy (kcal/mol)
1	N2-C3-C4-C5 -128°; C3-C4-C5-O6 -6°; C4-C5-O7-C8 180°	0.00
2	N2-C3-C4-C5 120°; C3-C4-C5-O6 -148°; C4-C5-O7-C8 179°	0.79
3	N2-C3-C4-C5 -120°; C3-C4-C5-O6 161°; C4-C5-O7-C8 -179°	0.87

C/N=C/CC(F)F:

conformer	shape	relative energy (kcal/mol)
1	N2-C3-C4-C5 110°; C3-C4-C5-F6 61°	0.00
2	N2-C3-C4-C5 -127°; C3-C4-C5-F6 -179°	1.06